Geometry and vibrations, computed (gas phase, Å, at the energy minimum)

**CC(C)C(=O)CC#N, C6H9NO**

17
CC(C)C(=O)CC#N C6H9NO
C 1.294 0.651 1.499
C 0.189 0.387 0.492
C 0.334 1.269 -0.753
C 0.167 -1.066 0.080
O 1.006 -1.868 0.411
C -0.948 -1.538 -0.867
C -2.216 -0.833 -0.712
N -3.209 -0.259 -0.571
H 2.269 0.453 1.057
H 1.193 0.012 2.374
H 1.262 1.691 1.820
H -0.786 0.601 0.941
H 1.270 1.050 -1.267
H -0.490 1.137 -1.453
H 0.349 2.316 -0.457
H -0.594 -1.400 -1.890
H -1.089 -2.604 -0.706

Vibrational wavenumbers, cm⁻¹: 54, 69, 127, 208, 225, 243, 305, 337, 351, 409, 497, 556, 659, 721, 906, 909, 943, 972, 985, 1099, 1126, 1164, 1220, 1224, 1299, 1325, 1387, 1412, 1428, 1450, 1493, 1497, 1514, 1518, 1778, 2300, 3036, 3042, 3050, 3065, 3118, 3127, 3129, 3133, 3136
Zero-point energy: 88.0 kcal/mol
Entropy at 298.15 K (vibrations below 60 cm^-1 counted as 60): 391.2 J/(mol K)
Rotational constants (GHz): 2.971, 1.509, 1.190

**O=C(CC(F)F)NCOC(F)(F)F, C5H6F5NO2**

19
O=C(CC(F)F)NCOC(F)(F)F C5H6F5NO2
O 1.593 -0.075 -1.203
C 0.975 -0.733 -0.396
C 0.721 -2.216 -0.583
C -0.697 -2.489 -1.020
F -0.839 -3.808 -1.292
F -1.557 -2.200 0.001
N 0.468 -0.203 0.765
C 0.473 1.197 0.966
O -0.713 1.743 0.343
C -0.798 3.078 0.374
F -0.779 3.560 1.626
F 0.209 3.672 -0.274
F -1.932 3.440 -0.193
H 1.397 -2.568 -1.356
H 0.896 -2.771 0.338
H -1.013 -1.920 -1.892
H -0.199 -0.753 1.278
H 0.442 1.426 2.028
H 1.353 1.620 0.491

Vibrational wavenumbers, cm⁻¹: 13, 18, 35, 49, 82, 120, 156, 212, 281, 316, 379, 420, 439, 452, 494, 540, 564, 620, 625, 667, 716, 756, 879, 904, 916, 1035, 1048, 1116, 1131, 1145, 1178, 1192, 1222, 1261, 1294, 1312, 1317, 1344, 1402, 1432, 1459, 1476, 1514, 1566, 1783, 3079, 3100, 3115, 3159, 3169, 3632
Zero-point energy: 80.2 kcal/mol
Entropy at 298.15 K (vibrations below 60 cm^-1 counted as 60): 477.9 J/(mol K)
Rotational constants (GHz): 1.610, 0.326, 0.303